Calculated conformers (gas phase, atoms numbered as in the SMILES, hydrogens last, ±0.1 kcal/mol)

C=CCCC(N)=O:

conformer: shape, energy above the lowest (kcal/mol)
1: C1-C2-C3-C4 -116°; C2-C3-C4-C5 -66°; C3-C4-C5-N6 154°; C4-C5-N6-H15 176°, 0.00
2: C1-C2-C3-C4 -107°; C2-C3-C4-C5 69°; C3-C4-C5-N6 -135°; C4-C5-N6-H15 13°, 0.25
3: C1-C2-C3-C4 -118°; C2-C3-C4-C5 -178°; C3-C4-C5-N6 -177°; C4-C5-N6-H15 175°, 0.51
4: C1-C2-C3-C4 -127°; C2-C3-C4-C5 77°; C3-C4-C5-N6 -30°; C4-C5-N6-H15 -8°, 0.56
5: C1-C2-C3-C4 0°; C2-C3-C4-C5 180°; C3-C4-C5-N6 179°; C4-C5-N6-H15 9°, 0.63

NCc1cccnc1C(N)=O:

1: H12-N1-C2-C3 -68°; N1-C2-C3-C4 -104°; N7-C8-C9-N10 -9°; C8-C9-N10-H19 6°; hydrogen bond N1-H···O11 2.19 Å, 0.00
2: H12-N1-C2-C3 -78°; N1-C2-C3-C4 -99°; N7-C8-C9-N10 -13°; C8-C9-N10-H19 173°; hydrogen bond N1-H···O11 2.21 Å, 0.39
3: H12-N1-C2-C3 165°; N1-C2-C3-C4 -6°; N7-C8-C9-N10 8°; C8-C9-N10-H19 -7°, 0.97
4: H12-N1-C2-C3 61°; N1-C2-C3-C4 0°; N7-C8-C9-N10 1°; C8-C9-N10-H19 -1°, 2.23
5: H12-N1-C2-C3 81°; N1-C2-C3-C4 -108°; N7-C8-C9-N10 21°; C8-C9-N10-H19 -170°, 3.46

Br[C@H](Cc1ccccc1)CC1CC1:

1: Br1-C2-C3-C4 172°; C2-C3-C4-C5 -73°; Br1-C2-C10-C11 -67°; C2-C10-C11-C12 -149°, 0.00
2: Br1-C2-C3-C4 66°; C2-C3-C4-C5 -106°; Br1-C2-C10-C11 -64°; C2-C10-C11-C12 -148°, 0.79
3: Br1-C2-C3-C4 66°; C2-C3-C4-C5 -102°; Br1-C2-C10-C11 -170°; C2-C10-C11-C12 77°, 1.06
4: Br1-C2-C3-C4 172°; C2-C3-C4-C5 122°; Br1-C2-C10-C11 65°; C2-C10-C11-C12 99°, 1.10
5: Br1-C2-C3-C4 171°; C2-C3-C4-C5 -70°; Br1-C2-C10-C11 -66°; C2-C10-C11-C12 95°, 1.15

CP(C)c1ccc(-c2ccc(Cl)cc2)[nH]1:

1: C1-P2-C4-C5 -53°; C6-C7-C8-C9 153°, 0.00
2: C1-P2-C4-C5 56°; C6-C7-C8-C9 -24°, 0.01